Torsional profiles, calculated (gas phase, the rest relaxed at each angle, atoms numbered as in the SMILES, hydrogens last, ±0.004 eV):

C=C/C=C/C(=O)C#N:

{"c3_c4_c5_o6_angle_degrees": 0, "relative_energy_ev": 0.074}
{"c3_c4_c5_o6_angle_degrees": 60, "relative_energy_ev": 0.270}
{"c3_c4_c5_o6_angle_degrees": 120, "relative_energy_ev": 0.254}
{"c3_c4_c5_o6_angle_degrees": 180, "relative_energy_ev": 0.000}
{"c3_c4_c5_o6_angle_degrees": 240, "relative_energy_ev": 0.254}
{"c3_c4_c5_o6_angle_degrees": 300, "relative_energy_ev": 0.270}

COc1ccc(C=S)cc1:

{"c5_c6_c7_s8_angle_degrees": 0, "relative_energy_ev": 0.000}
{"c5_c6_c7_s8_angle_degrees": 60, "relative_energy_ev": 0.259}
{"c5_c6_c7_s8_angle_degrees": 120, "relative_energy_ev": 0.250}
{"c5_c6_c7_s8_angle_degrees": 180, "relative_energy_ev": 0.005}
{"c5_c6_c7_s8_angle_degrees": 240, "relative_energy_ev": 0.250}
{"c5_c6_c7_s8_angle_degrees": 300, "relative_energy_ev": 0.259}

CC(=O)[C@@H]1CO1:

{"c1_c2_c4_c5_angle_degrees": 0, "relative_energy_ev": 0.097}
{"c1_c2_c4_c5_angle_degrees": 60, "relative_energy_ev": 0.000}
{"c1_c2_c4_c5_angle_degrees": 120, "relative_energy_ev": 0.140}
{"c1_c2_c4_c5_angle_degrees": 180, "relative_energy_ev": 0.113}
{"c1_c2_c4_c5_angle_degrees": 240, "relative_energy_ev": 0.100}
{"c1_c2_c4_c5_angle_degrees": 300, "relative_energy_ev": 0.255}

C1=CC([C@@H]2CO2)C=CC1:

{"c2_c3_c4_c5_angle_degrees": 0, "relative_energy_ev": 0.080}
{"c2_c3_c4_c5_angle_degrees": 60, "relative_energy_ev": 0.086}
{"c2_c3_c4_c5_angle_degrees": 120, "relative_energy_ev": 0.110}
{"c2_c3_c4_c5_angle_degrees": 180, "relative_energy_ev": 0.142}
{"c2_c3_c4_c5_angle_degrees": 240, "relative_energy_ev": 0.067}
{"c2_c3_c4_c5_angle_degrees": 300, "relative_energy_ev": 0.076}

FC(F)(F)c1cnc[nH]1:

{"f1_c2_c5_c6_angle_degrees": 0, "relative_energy_ev": 0.000}
{"f1_c2_c5_c6_angle_degrees": 60, "relative_energy_ev": 0.030}
{"f1_c2_c5_c6_angle_degrees": 120, "relative_energy_ev": 0.000}
{"f1_c2_c5_c6_angle_degrees": 180, "relative_energy_ev": 0.030}
{"f1_c2_c5_c6_angle_degrees": 240, "relative_energy_ev": 0.000}
{"f1_c2_c5_c6_angle_degrees": 300, "relative_energy_ev": 0.030}

N#C/C=N/Cc1ccc(F)cc1:

{"n4_c5_c6_c7_angle_degrees": 0, "relative_energy_ev": 0.019}
{"n4_c5_c6_c7_angle_degrees": 60, "relative_energy_ev": 0.000}
{"n4_c5_c6_c7_angle_degrees": 120, "relative_energy_ev": 0.000}
{"n4_c5_c6_c7_angle_degrees": 180, "relative_energy_ev": 0.019}
{"n4_c5_c6_c7_angle_degrees": 240, "relative_energy_ev": 0.000}
{"n4_c5_c6_c7_angle_degrees": 300, "relative_energy_ev": 0.000}